Bond dissociation enthalpies, calculated (isolated molecules, 298.15 K, machine-learned potential, ±2 kJ/mol):

**2-phosphonooxypyridine (O=P(O)(O)Oc1ccccn1)**

| bond | radicals formed | bond dissociation enthalpy (kJ/mol) |
| --- | --- | --- |
| O-P | O=[P](O)Oc1ccccn1 + hydroxyl radical ([OH]) | 515.3 |
| C-H | O=P(O)(O)Oc1[c]cccn1 + hydrogen atom ([H]) | 485.6 |
| O-H | [O]P(=O)(O)Oc1ccccn1 + hydrogen atom ([H]) | 483.0 |
| C-H | O=P(O)(O)Oc1cc[c]cn1 + hydrogen atom ([H]) | 482.9 |
| C-H | O=P(O)(O)Oc1c[c]ccn1 + hydrogen atom ([H]) | 472.9 |
| C-H | O=P(O)(O)Oc1ccc[c]n1 + hydrogen atom ([H]) | 460.5 |
| C-O | [O]P(=O)(O)O + [c]1ccccn1 | 460.2 |
| O-P | O=[P](O)O + [O]c1ccccn1 | 421.7 |

**O=P(O)(O)Oc1ncccc1C1CC1**

| bond | radicals formed | bond dissociation enthalpy (kJ/mol) |
| --- | --- | --- |
| O-P | O=[P](O)Oc1ncccc1C1CC1 + hydroxyl radical ([OH]) | 515.4 |
| C-C | O=P(O)(O)Oc1[c]cccn1 + [CH]1CC1 | 486.5 |
| O-H | [O]P(=O)(O)Oc1ncccc1C1CC1 + hydrogen atom ([H]) | 482.2 |
| C-H | O=P(O)(O)Oc1nc[c]cc1C1CC1 + hydrogen atom ([H]) | 481.1 |
| C-H | O=P(O)(O)Oc1ncc[c]c1C1CC1 + hydrogen atom ([H]) | 469.5 |
| C-H | O=P(O)(O)Oc1n[c]ccc1C1CC1 + hydrogen atom ([H]) | 462.0 |
| C-O | [O]P(=O)(O)O + [c]1ncccc1C1CC1 | 455.8 |
| C-H | O=P(O)(O)Oc1ncccc1C1[CH]C1 + hydrogen atom ([H]) | 453.4 |
| C-H | O=P(O)(O)Oc1ncccc1[C]1CC1 + hydrogen atom ([H]) | 409.3 |
| O-P | O=[P](O)O + [O]c1ncccc1C1CC1 | 407.4 |

**O=P(O)(O)c1ncccc1F**

| bond | radicals formed | bond dissociation enthalpy (kJ/mol) |
| --- | --- | --- |
| C-F | O=P(O)(O)c1[c]cccn1 + fluorine atom ([F]) | 524.1 |
| O-P | O=[P](O)c1ncccc1F + hydroxyl radical ([OH]) | 505.9 |
| C-H | O=P(O)(O)c1ncc[c]c1F + hydrogen atom ([H]) | 482.0 |
| O-H | [O]P(=O)(O)c1ncccc1F + hydrogen atom ([H]) | 481.5 |
| C-H | O=P(O)(O)c1nc[c]cc1F + hydrogen atom ([H]) | 477.1 |
| C-H | O=P(O)(O)c1n[c]ccc1F + hydrogen atom ([H]) | 460.8 |
| C-P | O=[P](O)O + Fc1[c]nccc1 | 404.9 |